Computed reaction enthalpies from bond strengths (isolated molecules, 298.15 K, bond dissociation enthalpies in kJ/mol, machine-learned potential, ±2 kJ/mol):

CSc1coc(CN)n1 + [H][H] -> NCc1ncco1 + CS
Broken: C-S in CSc1coc(CN)n1 386.8, H-H in [H][H] 435.4
Formed: C-H in NCc1ncco1 497.8, S-H in CS 360.3
ΔH = 822.2 - 858.1 = -35.9 kJ/mol

Nc1nccc(O)n1 + O -> OO + Nc1ncccn1
Broken: O-C in Nc1nccc(O)n1 485.4, O-H in O 496.4
Formed: O-O in OO 209.5, C-H in Nc1ncccn1 445.2
ΔH = 981.8 - 654.7 = 327.1 kJ/mol